Conformers of CC(=O)ONCO, computed (isolated molecules, atoms numbered as in the SMILES, hydrogens last, ±0.1 kcal/mol):

{"conformer": "1", "shape": "C1-C2-O4-N5 -178°; C2-O4-N5-C6 95°; O4-N5-C6-O7 -54°; N5-C6-O7-H14 -54°; hydrogen bond N5-H···O3 2.08 Å", "energy_above_the_lowest_kcal_per_mol": 0.00}
{"conformer": "2", "shape": "C1-C2-O4-N5 -176°; C2-O4-N5-C6 -130°; O4-N5-C6-O7 64°; N5-C6-O7-H14 -74°; hydrogen bond N5-H···O3 2.02 Å", "energy_above_the_lowest_kcal_per_mol": 0.47}
{"conformer": "3", "shape": "C1-C2-O4-N5 177°; C2-O4-N5-C6 103°; O4-N5-C6-O7 75°; N5-C6-O7-H14 47°; hydrogen bond N5-H···O3 2.02 Å", "energy_above_the_lowest_kcal_per_mol": 1.42}
{"conformer": "4", "shape": "C1-C2-O4-N5 178°; C2-O4-N5-C6 100°; O4-N5-C6-O7 -73°; N5-C6-O7-H14 -30°; hydrogen bond O7-H···O3 2.30 Å", "energy_above_the_lowest_kcal_per_mol": 2.60}
{"conformer": "5", "shape": "C1-C2-O4-N5 -179°; C2-O4-N5-C6 96°; O4-N5-C6-O7 178°; N5-C6-O7-H14 -58°; hydrogen bond N5-H···O3 2.07 Å", "energy_above_the_lowest_kcal_per_mol": 2.63}